Isomers (computed, isolated molecules, 298.15 K):

C13H13ClO2 (±0.011 eV)

isomer                          enthalpy above the lowest of these (eV)
C=C(C)COC(=O)/C=C\c1ccc(Cl)cc1  0.178
C=C(C)COC(=O)/C=C/c1ccc(Cl)cc1  0.000

C5H7ClF3NO (±0.02 eV)

isomer                        enthalpy above the lowest of these (eV)
FC(F)(F)[C@@H]1CN(Cl)CCO1     1.766
CN[C@@]1(Cl)C[C@H]1OC(F)(F)F  1.420
C/N=C(\CCl)COC(F)(F)F         1.000
N[C@@]1(Cl)CC[C@H]1OC(F)(F)F  0.671
N=C(CC(F)(F)F)OCCCl           0.435
CN(CC(F)(F)F)C(=O)CCl         0.144
O=CN(CCCl)CC(F)(F)F           0.069
CN(CCl)C(=O)CC(F)(F)F         0.000

C13H7N5O2 (±0.04 eV)

isomer                            enthalpy above the lowest of these (eV)
O/N=C\c1ncccc1C#Cc1cc2nnoc2cn1    4.985
C#CN(C(=O)c1nccc2ccccc12)c1nnno1  4.012
C#Cc1nc(NC(=O)c2cc3ccccc3nn2)no1  3.180
N#Cc1ncnc2c(NC(=O)c3cnco3)cccc12  0.000

C12H14F3NO2 (±0.012 eV)

isomer                                           enthalpy above the lowest of these (eV)
C#C[C@@]12CC[C@@H](C)[C@@]1(C(F)(F)F)CCN2C(=O)O  0.718
C#C[C@@]12CC[C@H](C)[C@@]1(C(F)(F)F)CCN2C(=O)O   0.687
C#C[C@@]12CC[C@@H](C)[C@]1(C(F)(F)F)CCN2C(=O)O   0.085
C#C[C@@]12CC[C@H](C)[C@]1(C(F)(F)F)CCN2C(=O)O    0.000

C11H12F2 (±0.02 eV)

isomer                      enthalpy above the lowest of these (eV)
FC(F)[C@@H](c1ccccc1)C1CC1  0.554
C=CCC[C@@H](F)c1ccc(F)cc1   0.503
C=CC[C@@H](F)Cc1ccc(F)cc1   0.437
C=CC[C@@H](c1ccccc1)C(F)F   0.272
CCc1cccc(/C=C/C(F)F)c1      0.091
Cc1ccc(/C=C/CC(F)F)cc1      0.000

C6H7ClN4O4 (±0.011 eV)

isomer                         enthalpy above the lowest of these (eV)
Cl[C@@]1(/N=C\Oc2nnon2)CCOCO1  0.208
Cl[C@@]1(/N=C/Oc2nnon2)CCOCO1  0.000

C8H16N6O3S (±0.012 eV)

isomer                                               enthalpy above the lowest of these (eV)
CO[C@@H]1[C@H](S(=O)(=O)Nc2nnn[nH]2)[C@@]1(C)N(C)C   0.080
CO[C@@H]1[C@@H](S(=O)(=O)Nc2nnn[nH]2)[C@]1(C)N(C)C   0.042
CO[C@@H]1[C@H](S(=O)(=O)Nc2nnn[nH]2)[C@]1(C)N(C)C    0.020
CO[C@@H]1[C@@H](S(=O)(=O)Nc2nnn[nH]2)[C@@]1(C)N(C)C  0.000

C8H16N2S (±0.009 eV)

isomer                          enthalpy above the lowest of these (eV)
NC[C@@H]1CC[C@@H]2SCC[C@H]2N1   0.344
NC[C@@H]1CC[C@H]2SCC[C@H]2N1    0.120
NC[C@@H]1CC[C@H]2SCC[C@@H]2N1   0.052
NC[C@@H]1CC[C@@H]2SCC[C@@H]2N1  0.000